## Computed conformers (gas phase, atoms numbered as in the SMILES, hydrogens last, ±0.4 kJ/mol)

### CC(C)[C@@H](S)c1cc(Cl)nc(S)n1

conformer: shape | ΔE (kJ/mol)
- 1: C1-C2-C4-S5 -177°; C2-C4-S5-H22 70°; C2-C4-C6-C7 125°; N10-C11-S12-H24 0° | 0.0
- 2: C1-C2-C4-S5 -178°; C2-C4-S5-H22 176°; C2-C4-C6-C7 -59°; N10-C11-S12-H24 180° | 5.0
- 3: C1-C2-C4-S5 68°; C2-C4-S5-H22 80°; C2-C4-C6-C7 100°; N10-C11-S12-H24 0° | 5.2
- 4: C1-C2-C4-S5 -62°; C2-C4-S5-H22 80°; C2-C4-C6-C7 105°; N10-C11-S12-H24 0° | 5.5
- 5: C1-C2-C4-S5 -63°; C2-C4-S5-H22 80°; C2-C4-C6-C7 105°; N10-C11-S12-H24 180° | 6.6

### CC#CC(=O)CC(=O)c1ccc(F)cc1

- 1: C3-C4-C6-C7 -61°; C4-C6-C7-O8 108°; C6-C7-C9-C10 -179° | 0.0
- 2: C3-C4-C6-C7 63°; C4-C6-C7-O8 -106°; C6-C7-C9-C10 179° | 0.1
- 3: C3-C4-C6-C7 60°; C4-C6-C7-O8 -108°; C6-C7-C9-C10 -179° | 0.1
- 4: C3-C4-C6-C7 -60°; C4-C6-C7-O8 109°; C6-C7-C9-C10 179° | 0.1
- 5: C3-C4-C6-C7 -54°; C4-C6-C7-O8 112°; C6-C7-C9-C10 -3° | 0.2

### OB(O)NC(=S)Nc1ccncc1

- 1: H14-O1-B2-O3 178°; O1-B2-O3-H15 -1°; O1-B2-N4-C5 0°; B2-N4-C5-S6 4°; N4-C5-N7-C8 8° | 0.0
- 2: H14-O1-B2-O3 -180°; O1-B2-O3-H15 0°; O1-B2-N4-C5 -180°; B2-N4-C5-S6 180°; N4-C5-N7-C8 180°; hydrogen bond N7-H···O3 1.87 Å | 16.0
- 3: H14-O1-B2-O3 -1°; O1-B2-O3-H15 -1°; O1-B2-N4-C5 -1°; B2-N4-C5-S6 -179°; N4-C5-N7-C8 -180°; hydrogen bond N7-H···O1 1.89 Å | 23.8
- 4: H14-O1-B2-O3 8°; O1-B2-O3-H15 5°; O1-B2-N4-C5 -1°; B2-N4-C5-S6 -142°; N4-C5-N7-C8 29° | 43.0

### C=C(C)[C@@](O)(C#N)CCC

- 1: C1-C2-C4-O5 -117°; C2-C4-O5-H16 57°; C2-C4-C8-C9 -178°; C4-C8-C9-C10 -178° | 0.0
- 2: C1-C2-C4-O5 -122°; C2-C4-O5-H16 -175°; C2-C4-C8-C9 -58°; C4-C8-C9-C10 -177° | 2.5
- 3: C1-C2-C4-O5 -122°; C2-C4-O5-H16 64°; C2-C4-C8-C9 -49°; C4-C8-C9-C10 -66° | 4.1
- 4: C1-C2-C4-O5 8°; C2-C4-O5-H16 59°; C2-C4-C8-C9 50°; C4-C8-C9-C10 67° | 6.3
- 5: C1-C2-C4-O5 19°; C2-C4-O5-H16 53°; C2-C4-C8-C9 -169°; C4-C8-C9-C10 -70° | 6.5

### C=C/C=C/C=C/CC=C

- 1: C1-C2-C3-C4 -180°; C3-C4-C5-C6 179°; C5-C6-C7-C8 -116°; C6-C7-C8-C9 -117° | 0.0
- 2: C1-C2-C3-C4 180°; C3-C4-C5-C6 180°; C5-C6-C7-C8 116°; C6-C7-C8-C9 -10° | 0.6
- 3: C1-C2-C3-C4 -179°; C3-C4-C5-C6 -180°; C5-C6-C7-C8 -11°; C6-C7-C8-C9 117° | 1.0
- 4: C1-C2-C3-C4 -180°; C3-C4-C5-C6 -179°; C5-C6-C7-C8 -119°; C6-C7-C8-C9 120° | 2.2
- 5: C1-C2-C3-C4 30°; C3-C4-C5-C6 -179°; C5-C6-C7-C8 120°; C6-C7-C8-C9 117° | 13.1

### C=C/C=C/C=C\CC=C

- 1: C1-C2-C3-C4 -180°; C3-C4-C5-C6 -179°; C5-C6-C7-C8 -113°; C6-C7-C8-C9 -115° | 0.0
- 2: C1-C2-C3-C4 179°; C3-C4-C5-C6 178°; C5-C6-C7-C8 109°; C6-C7-C8-C9 -11° | 0.1
- 3: C1-C2-C3-C4 -179°; C3-C4-C5-C6 37°; C5-C6-C7-C8 -101°; C6-C7-C8-C9 9° | 9.5
- 4: C1-C2-C3-C4 -28°; C3-C4-C5-C6 179°; C5-C6-C7-C8 109°; C6-C7-C8-C9 -12° | 13.0